# Enthalpies of isomers (calculated, isolated molecules, 298.15 K)

## C7H12N2O3 (±0.9 kJ/mol)

isomer: relative enthalpy (kJ/mol)
- CC(=O)N/C=N\C(=O)CCCO: 0
- CC(=O)N/C=N/C(=O)CCCO: 13

## C8H15NO (±1.9 kJ/mol)

- C=CC[C@@H](CN)CC(C)=O: 0
- COCC1=CCC[C@@H]1CN: 49

## C10H11ClFNO (±1 kJ/mol)

- CO/C(Cc1ccc(F)cc1)=N/CCl: 0
- CO/C(Cc1ccc(F)cc1)=N\CCl: 17